One bond to hydrogen stretched or pressed: calculated positions (Å) and forces (meV/Å, ±9); atoms in the order of the SMILES, hydrogens last

| molecule | bond | relaxed length (Å) | length (Å) | force on H, away from its neighbour (meV/Å) | energy above the relaxed shape (meV) |
| --- | --- | --- | --- | --- | --- |
| O=C/C=C/c1ccco1 | C2–H10 | 1.107 | 1.328 | -3436 | 475 |
| C=CCCC(=O)O[C@@H](C)CSC | C2–H15 | 1.086 | 1.194 | -2703 | 163 |
| FC1=C[C@@H](c2ccc(F)cc2)C1 | C7–H16 | 1.079 | 1.404 | -4848 | 1058 |
| N#Cc1ccc(-c2cc([SiH3])n[nH]2)cc1 | C14–H23 | 1.080 | 0.952 | 6684 | 380 |

O=C/C=C/c1ccco1

{"atoms": ["O", "C", "C", "C", "C", "C", "C", "C", "O", "H", "H", "H", "H", "H", "H"],
 "positions": [[4.14, 0.331, 0.955], [3.212, -0.232, 0.416], [1.826, 0.228, 0.473], [0.863, -0.472, -0.154], [-0.53, -0.129, -0.176], [-1.609, -0.73, -0.757], [-2.741, 0.074, -0.436], [-2.267, 1.102, 0.313], [-0.926, 0.997, 0.484], [3.408, -1.341, -0.287], [1.612, 1.13, 1.028], [1.131, -1.371, -0.697], [-1.587, -1.634, -1.339], [-3.765, -0.085, -0.722], [-2.734, 1.949, 0.78]],
 "forces": [[-539.0, -509.0, -433.0], [1056.0, -2099.0, -1216.0], [12.0, -288.0, -174.0], [-47.0, 33.0, -3.0], [32.0, 19.0, 25.0], [15.0, -5.0, 4.0], [-21.0, 4.0, -14.0], [4.0, -3.0, 11.0], [-5.0, 9.0, -4.0], [-599.0, 2864.0, 1803.0], [59.0, -3.0, 4.0], [29.0, -9.0, 2.0], [-2.0, 0.0, -2.0], [4.0, -2.0, 2.0], [2.0, -10.0, -6.0]]}

C=CCCC(=O)O[C@@H](C)CSC

{"atoms": ["C", "C", "C", "C", "C", "O", "O", "C", "C", "C", "S", "C", "H", "H", "H", "H", "H", "H", "H", "H", "H", "H", "H", "H", "H", "H", "H", "H"],
 "positions": [[1.754, -2.212, 1.095], [0.535, -2.569, 0.693], [0.092, -2.61, -0.736], [-1.267, -1.942, -0.996], [-1.187, -0.442, -0.941], [-1.239, 0.286, -1.902], [-1.055, -0.016, 0.329], [-0.787, 1.38, 0.535], [-1.633, 1.827, 1.707], [0.697, 1.548, 0.821], [1.808, 1.029, -0.499], [1.408, 2.261, -1.748], [2.029, -2.238, 2.14], [2.503, -1.881, 0.388], [-0.27, -2.913, 1.505], [0.855, -2.163, -1.375], [-0.007, -3.656, -1.038], [-1.627, -2.203, -1.988], [-1.99, -2.286, -0.257], [-1.067, 1.918, -0.37], [-2.69, 1.694, 1.484], [-1.454, 2.881, 1.919], [-1.388, 1.247, 2.595], [0.898, 2.593, 1.067], [0.964, 0.936, 1.684], [0.402, 2.107, -2.133], [2.121, 2.124, -2.558], [1.522, 3.267, -1.347]],
 "forces": [[-133.0, -55.0, 116.0], [-1595.0, -696.0, 1680.0], [-111.0, -72.0, 64.0], [12.0, 18.0, -44.0], [-12.0, 27.0, -21.0], [9.0, -22.0, 32.0], [-6.0, -5.0, -12.0], [11.0, 19.0, -14.0], [-15.0, 33.0, 3.0], [-10.0, -5.0, 1.0], [1.0, -5.0, 8.0], [9.0, -4.0, -30.0], [11.0, 4.0, -2.0], [-17.0, 2.0, -25.0], [1820.0, 776.0, -1842.0], [15.0, 19.0, 21.0], [0.0, 10.0, 2.0], [8.0, -1.0, 8.0], [-2.0, -10.0, 22.0], [4.0, -9.0, 15.0], [5.0, -4.0, 5.0], [-1.0, -22.0, -5.0], [4.0, -6.0, 6.0], [8.0, 1.0, 1.0], [-3.0, 7.0, -9.0], [7.0, 1.0, 5.0], [-14.0, 4.0, 12.0], [-3.0, -5.0, 6.0]]}

FC1=C[C@@H](c2ccc(F)cc2)C1

{"atoms": ["F", "C", "C", "C", "C", "C", "C", "C", "F", "C", "C", "C", "H", "H", "H", "H", "H", "H", "H", "H"],
 "positions": [[-4.116, -0.353, 0.499], [-2.806, -0.489, 0.657], [-1.931, -1.415, 0.27], [-0.791, -0.683, 0.967], [0.346, -0.191, 0.119], [1.646, -0.186, 0.619], [2.709, 0.297, -0.138], [2.447, 0.775, -1.407], [3.464, 1.244, -2.149], [1.17, 0.786, -1.941], [0.123, 0.296, -1.17], [-1.857, 0.401, 1.391], [-1.978, -2.33, -0.299], [-0.404, -1.218, 1.835], [1.834, -0.566, 1.615], [4.024, 0.305, 0.354], [1.012, 1.163, -2.94], [-0.879, 0.289, -1.577], [-1.684, 1.379, 0.944], [-2.021, 0.498, 2.463]],
 "forces": [[20.0, -1.0, -1.0], [4.0, -6.0, -3.0], [-10.0, 2.0, 1.0], [3.0, -25.0, 32.0], [-10.0, 30.0, -98.0], [278.0, -47.0, 229.0], [3897.0, -25.0, 1561.0], [442.0, 93.0, -3.0], [-54.0, -6.0, -23.0], [-31.0, -57.0, 89.0], [10.0, 12.0, 2.0], [-4.0, 11.0, -5.0], [2.0, 10.0, 4.0], [-4.0, 10.0, -13.0], [-19.0, 10.0, -24.0], [-4525.0, -7.0, -1742.0], [18.0, 5.0, -2.0], [-20.0, -1.0, -6.0], [-2.0, -5.0, 8.0], [3.0, -2.0, -7.0]]}

N#Cc1ccc(-c2cc([SiH3])n[nH]2)cc1

{"atoms": ["N", "C", "C", "C", "C", "C", "C", "C", "C", "Si", "N", "N", "C", "C", "H", "H", "H", "H", "H", "H", "H", "H", "H"],
 "positions": [[1.166, -4.339, 4.116], [0.906, -3.502, 3.359], [0.587, -2.465, 2.422], [0.819, -2.663, 1.058], [0.513, -1.658, 0.155], [-0.023, -0.444, 0.595], [-0.33, 0.607, -0.372], [0.241, 0.931, -1.588], [-0.472, 2.059, -2.057], [-0.24, 3.039, -3.621], [-1.43, 2.399, -1.184], [-1.315, 1.52, -0.181], [-0.245, -0.255, 1.962], [0.054, -1.257, 2.871], [1.228, -3.602, 0.716], [0.675, -1.815, -0.901], [1.079, 0.443, -2.056], [0.89, 2.441, -4.357], [-1.454, 2.979, -4.454], [0.066, 4.446, -3.31], [-1.98, 1.548, 0.571], [-0.624, 0.69, 2.324], [-0.091, -1.124, 3.802]],
 "forces": [[-2.0, -8.0, 7.0], [-6.0, 15.0, -1.0], [23.0, 11.0, -161.0], [4.0, -22.0, 36.0], [0.0, 10.0, 15.0], [-12.0, 35.0, 18.0], [12.0, -5.0, -38.0], [17.0, -9.0, 0.0], [-16.0, -11.0, 19.0], [-5.0, 0.0, 7.0], [1.0, 10.0, -4.0], [1.0, -5.0, 17.0], [44.0, -77.0, -141.0], [987.0, -928.0, -6309.0], [5.0, 4.0, -4.0], [-3.0, -6.0, -6.0], [-18.0, 7.0, 6.0], [3.0, -3.0, -4.0], [0.0, 0.0, -5.0], [3.0, 3.0, -3.0], [2.0, 7.0, -7.0], [-12.0, 28.0, 20.0], [-1029.0, 947.0, 6536.0]]}